Conformers of OB(O)[C@@H](Br)Cc1ccc(C(F)(F)F)cc1, calculated (gas phase, atoms numbered as in the SMILES, hydrogens last, from a machine-learned potential, ±0.4 kJ/mol)

conformer: shape | ΔE (kJ/mol)
- 1: H17-O1-B2-O3 1°; O1-B2-O3-H18 180°; O1-B2-C4-Br5 178°; B2-C4-C6-C7 -57°; C4-C6-C7-C8 86° | 0.00
- 2: H17-O1-B2-O3 -3°; O1-B2-O3-H18 177°; O1-B2-C4-Br5 -97°; B2-C4-C6-C7 73°; C4-C6-C7-C8 83° | 6.56
- 3: H17-O1-B2-O3 3°; O1-B2-O3-H18 -3°; O1-B2-C4-Br5 93°; B2-C4-C6-C7 67°; C4-C6-C7-C8 78° | 16.99
- 4: H17-O1-B2-O3 1°; O1-B2-O3-H18 1°; O1-B2-C4-Br5 -4°; B2-C4-C6-C7 -57°; C4-C6-C7-C8 88° | 26.82